# Calculated tautomeric equilibria (isolated molecules, 298.15 K, from a machine-learned potential, ±2 kJ/mol)

tautomer A: tautomer B | ΔH (A to B) (kJ/mol) | ΔG (A to B) (kJ/mol)
FC(F)(F)c1cc(-c2ccccc2)n[nH]1: FC(F)(F)c1cc(-c2ccccc2)[nH]n1 | -3.8 | -3.8
CN(C)CNC(O)=CO: CN(C)CNC(=O)CO | -99.4 | -102.7
CN(C)CNC(O)C=O: CN(C)CNC(=O)CO | -70.4 | -74.1
CN(C)CN=C(O)CO: CN(C)CNC(=O)CO | -37.6 | -41.7
N=C(O)C1C=CC([N+](=O)[O-])=N1: NC(=O)c1ccc([N+](=O)[O-])[nH]1 | -149.0 | -152.5
N=C(O)c1ccc([N+](=O)[O-])[nH]1: NC(=O)c1ccc([N+](=O)[O-])[nH]1 | -52.4 | -57.0
NC(O)=C1C=CC([N+](=O)[O-])=N1: NC(=O)c1ccc([N+](=O)[O-])[nH]1 | -73.6 | -77.6
NC(=O)C1C=CC([N+](=O)[O-])=N1: NC(=O)c1ccc([N+](=O)[O-])[nH]1 | -87.0 | -89.3